Computed geometry and vibrations (isolated molecules, Å, at the energy minimum)

**C=C(C)COCc1ccc(C)cc1, C12H16O**

Vibrational wavenumbers, cm⁻¹: 31, 32, 37, 52, 86, 134, 161, 180, 261, 304, 337, 384, 401, 412, 415, 419, 477, 575, 583, 650, 713, 724, 766, 820, 838, 853, 856, 926, 942, 962, 975, 988, 995, 1005, 1031, 1042, 1060, 1065, 1096, 1123, 1130, 1199, 1232, 1246, 1274, 1304, 1327, 1332, 1347, 1385, 1403, 1414, 1418, 1445, 1454, 1482, 1496, 1496, 1498, 1503, 1504, 1555, 1626, 1665, 1706, 3015, 3025, 3033, 3038, 3085, 3093, 3096, 3105, 3127, 3129, 3137, 3165, 3168, 3182, 3188, 3227
Zero-point energy: 658 kJ/mol
Entropy at 298.15 K (vibrations below 60 cm^-1 counted as 60): 487.2 J/(mol K)
Rotational constants (GHz): 1.794, 0.410, 0.372

29
C12H16O
H 0.6315 4.3890 1.6712
H 1.2268 -2.2333 -2.8617
C -1.0734 -1.0707 -0.0028
O 0.2079 2.1668 -0.7474
H -1.5496 1.4757 0.1145
C -0.5891 -0.1343 -0.9083
C -0.7468 -2.4189 -0.1299
C 0.4139 -4.3160 -1.3168
C 0.3649 2.2661 1.6824
H 0.2908 -4.8505 -0.3768
H -0.1849 1.5928 3.6063
C 0.0789 -2.8596 -1.1598
H -0.2385 -4.7856 -2.0540
C 1.0394 1.9295 0.3807
H 1.3821 0.8909 0.3942
H 0.6429 0.1530 -2.6385
C -0.9350 1.3261 -0.7791
H 1.9030 2.5780 0.2296
H -0.6243 3.8216 2.7839
H 1.4404 -4.4491 -1.6548
H -1.7035 -0.7434 0.8148
H -1.5038 1.6620 -1.6453
H -1.1314 -3.1335 0.5867
C -0.1686 3.6597 1.8095
C 0.2431 -0.5705 -1.9399
H -0.9096 3.8577 1.0344
C 0.2685 1.3558 2.6530
C 0.5739 -1.9124 -2.0600
H 0.6504 0.3530 2.5142

**C=C(C)COCc1ccncc1, C10H13NO**

Vibrational wavenumbers, cm⁻¹: 20, 33, 54, 102, 148, 172, 222, 280, 364, 383, 399, 417, 431, 486, 576, 618, 676, 723, 747, 806, 838, 843, 892, 930, 949, 974, 982, 997, 1005, 1008, 1033, 1061, 1088, 1095, 1106, 1131, 1232, 1247, 1255, 1283, 1314, 1332, 1357, 1387, 1408, 1416, 1446, 1456, 1483, 1494, 1497, 1505, 1530, 1613, 1648, 1707, 3019, 3027, 3034, 3090, 3092, 3097, 3132, 3138, 3170, 3173, 3188, 3201, 3228
Zero-point energy: 555 kJ/mol
Entropy at 298.15 K (vibrations below 60 cm^-1 counted as 60): 447.3 J/(mol K)
Rotational constants (GHz): 2.030, 0.525, 0.479

25
C10H13NO
H -1.4514 -2.9087 2.9461
H -0.2824 1.6958 1.8760
H -1.7660 1.1378 -1.3397
H 2.2217 0.9814 -2.3291
H -2.0513 1.1092 3.5109
C -1.4960 0.3291 3.0062
C 0.1482 -0.7315 -1.4800
N -1.8369 -0.9236 3.3122
C 1.3014 -0.0635 0.4728
C -0.5000 0.6581 2.0922
C -1.1627 -1.8973 2.6908
H -0.9773 2.4035 -2.4350
C -0.9270 1.4355 -1.9548
H 2.2699 -0.2207 0.9465
H 1.2377 0.9846 0.1642
O 1.2877 -0.9241 -0.6478
C -0.1500 -1.6719 1.7687
C 1.3200 0.9944 -2.9421
C 0.1218 0.6276 -2.1219
C 0.1981 -0.3609 1.4569
H 1.2096 1.9816 -3.3850
H 1.4736 0.2667 -3.7407
H 0.3539 -2.4998 1.2898
H -0.7730 -0.8974 -0.9143
H 0.2303 -1.5058 -2.2430